Reaction enthalpies from bond strengths, computed (isolated molecules, 298.15 K, bond dissociation enthalpies in kcal/mol, ±0.4 kcal/mol)

CS(N)(=O)=O + C (methane) → CNS(C)(=O)=O + [H][H] (hydrogen): ΔH 19.7 kcal/mol
  broken: N-H in CS(N)(=O)=O 105.9, C-H in C (methane) 104.7
  formed: N-C in CNS(C)(=O)=O 86.8, H-H in [H][H] (hydrogen) 104.1

Clc1cscn1 + BrBr (bromine) → Clc1csc(Br)n1 + Br (hydrogen bromide): ΔH -7.4 kcal/mol
  broken: C-H in Clc1cscn1 112.4, Br-Br in BrBr (bromine) 46.0
  formed: C-Br in Clc1csc(Br)n1 78.6, H-Br in Br (hydrogen bromide) 87.2